**Enthalpies of homolysis, computed (gas phase, 298.15 K, ±0.03 eV)**

**CC(C)(C)c1ccc2c(S(C)(=O)=O)c[nH]c2c1**

| bond | radicals formed | enthalpy of homolysis (eV) |
| --- | --- | --- |
| C-H | CC(C)(C)c1ccc2c(S(C)(=O)=O)[c][nH]c2c1 + [H] (hydrogen atom) | 5.265 |
| C-H | CC(C)(C)c1c[c]c2c(S(C)(=O)=O)c[nH]c2c1 + [H] (hydrogen atom) | 4.952 |
| C-H | CC(C)(C)c1[c]c2[nH]cc(S(C)(=O)=O)c2cc1 + [H] (hydrogen atom) | 4.878 |
| C-H | CC(C)(C)c1[c]cc2c(S(C)(=O)=O)c[nH]c2c1 + [H] (hydrogen atom) | 4.849 |
| C-H | [CH2]S(=O)(=O)c1c[nH]c2cc(C(C)(C)C)ccc12 + [H] (hydrogen atom) | 4.505 |
| C-H | [CH2]C(C)(C)c1ccc2c(S(C)(=O)=O)c[nH]c2c1 + [H] (hydrogen atom) | 4.426 |
| C-C | C[C](C)C (tert-butyl radical) + CS(=O)(=O)c1c[nH]c2c[c]ccc12 | 4.291 |
| N-H | CC(C)(C)c1ccc2c(c1)[N]C=C2S(C)(=O)=O + [H] (hydrogen atom) | 4.149 |
| C-S | CC(C)(C)c1ccc2[c]c[nH]c2c1 + C[S](=O)=O | 4.008 |
| C-C | [CH3] (methyl radical) + C[C](C)c1ccc2c(S(C)(=O)=O)c[nH]c2c1 | 3.287 |
| C-S | CC(C)(C)c1ccc2c([S](=O)=O)c[nH]c2c1 + [CH3] (methyl radical) | 3.130 |

**CC(C)(C)c1ccc2cc[nH]c2c1**

| bond | radicals formed | enthalpy of homolysis (eV) |
| --- | --- | --- |
| C-H | CC(C)(C)c1ccc2[c]c[nH]c2c1 + [H] (hydrogen atom) | 5.193 |
| C-H | CC(C)(C)c1ccc2c[c][nH]c2c1 + [H] (hydrogen atom) | 5.164 |
| C-H | CC(C)(C)c1c[c]c2cc[nH]c2c1 + [H] (hydrogen atom) | 4.888 |
| C-H | CC(C)(C)c1[c]c2[nH]ccc2cc1 + [H] (hydrogen atom) | 4.864 |
| C-H | CC(C)(C)c1[c]cc2cc[nH]c2c1 + [H] (hydrogen atom) | 4.841 |
| C-H | [CH2]C(C)(C)c1ccc2cc[nH]c2c1 + [H] (hydrogen atom) | 4.423 |
| C-C | C[C](C)C (tert-butyl radical) + [c]1ccc2cc[nH]c2c1 | 4.265 |
| N-H | CC(C)(C)c1ccc2c(c1)[N]C=C2 + [H] (hydrogen atom) | 3.967 |
| C-C | [CH3] (methyl radical) + C[C](C)c1ccc2cc[nH]c2c1 | 3.275 |

**CC(C)c1c[nH]c2cc(C(=O)O)ccc12**

| bond | radicals formed | enthalpy of homolysis (eV) |
| --- | --- | --- |
| C-H | CC(C)c1[c][nH]c2cc(C(=O)O)ccc12 + [H] (hydrogen atom) | 5.166 |
| C-H | CC(C)c1c[nH]c2[c]c(C(=O)O)ccc12 + [H] (hydrogen atom) | 4.943 |
| C-H | CC(C)c1c[nH]c2cc(C(=O)O)[c]cc12 + [H] (hydrogen atom) | 4.922 |
| C-H | CC(C)c1c[nH]c2cc(C(=O)O)c[c]c12 + [H] (hydrogen atom) | 4.876 |
| C-O | CC(C)c1c[nH]c2cc([C]=O)ccc12 + [OH] (hydroxyl radical) | 4.728 |
| O-H | CC(C)c1c[nH]c2cc(C([O])=O)ccc12 + [H] (hydrogen atom) | 4.717 |
| C-C | C[CH]C (isopropyl radical) + O=C(O)c1ccc2[c]c[nH]c2c1 | 4.685 |
| C-C | CC(C)c1c[nH]c2c[c]ccc12 + O=[C]O | 4.682 |
| C-H | [CH2]C(C)c1c[nH]c2cc(C(=O)O)ccc12 + [H] (hydrogen atom) | 4.397 |
| C-H | C[C](C)c1c[nH]c2cc(C(=O)O)ccc12 + [H] (hydrogen atom) | 4.189 |
| N-H | CC(C)C1=C[N]c2cc(C(=O)O)ccc21 + [H] (hydrogen atom) | 3.962 |
| C-C | [CH3] (methyl radical) + C[CH]c1c[nH]c2cc(C(=O)O)ccc12 | 3.358 |

**CC(C)c1c[nH]c2cc(C(C)(C)C)ccc12**

| bond | radicals formed | enthalpy of homolysis (eV) |
| --- | --- | --- |
| C-H | CC(C)c1[c][nH]c2cc(C(C)(C)C)ccc12 + [H] (hydrogen atom) | 5.151 |
| C-H | CC(C)c1c[nH]c2cc(C(C)(C)C)c[c]c12 + [H] (hydrogen atom) | 4.870 |
| C-H | CC(C)c1c[nH]c2[c]c(C(C)(C)C)ccc12 + [H] (hydrogen atom) | 4.859 |
| C-H | CC(C)c1c[nH]c2cc(C(C)(C)C)[c]cc12 + [H] (hydrogen atom) | 4.840 |
| C-C | C[CH]C (isopropyl radical) + CC(C)(C)c1ccc2[c]c[nH]c2c1 | 4.691 |
| C-H | [CH2]C(C)(C)c1ccc2c(C(C)C)c[nH]c2c1 + [H] (hydrogen atom) | 4.429 |
| C-H | [CH2]C(C)c1c[nH]c2cc(C(C)(C)C)ccc12 + [H] (hydrogen atom) | 4.414 |
| C-C | CC(C)c1c[nH]c2c[c]ccc12 + C[C](C)C (tert-butyl radical) | 4.265 |
| N-H | CC(C)C1=C[N]c2cc(C(C)(C)C)ccc21 + [H] (hydrogen atom) | 3.894 |
| C-H | C[C](C)c1c[nH]c2cc(C(C)(C)C)ccc12 + [H] (hydrogen atom) | 3.785 |
| C-C | [CH3] (methyl radical) + C[CH]c1c[nH]c2cc(C(C)(C)C)ccc12 | 3.310 |
| C-C | C[C](C)c1ccc2c(C(C)C)c[nH]c2c1 + [CH3] (methyl radical) | 3.282 |